# Computed effects of one substituent (isolated molecules, 298.15 K, machine-learned potential, ±2 kJ/mol)

## Bond dissociation enthalpy

substituent,molecule,product,bond dissociation enthalpy (kJ/mol)
hydroxy,CC(=O)Nc1cscc1O,CC(=O)Nc1[c]scc1O + [H],493
amino,CC(=O)Nc1cscc1N,CC(=O)Nc1[c]scc1N + [H],494
isopropyl,CC(=O)Nc1cscc1C(C)C,CC(=O)Nc1[c]scc1C(C)C + [H],495
benzyl,CC(=O)Nc1cscc1Cc1ccccc1,CC(=O)Nc1[c]scc1Cc1ccccc1 + [H],495
methyl,CC(=O)Nc1cscc1C,CC(=O)Nc1[c]scc1C + [H],496
carboxy,CC(=O)Nc1cscc1C(=O)O,CC(=O)Nc1[c]scc1C(=O)O + [H],496
chloro,CC(=O)Nc1cscc1Cl,CC(=O)Nc1[c]scc1Cl + [H],496
acetoxy,CC(=O)Nc1cscc1OC(C)=O,CC(=O)Nc1[c]scc1OC(C)=O + [H],497

## Deprotonation enthalpy

substituent,molecule,product,deprotonation enthalpy (kJ/mol)
carboxy,C=C(C)C(CC(=O)O)OC(C)=O,C=C(C)C(CC(=O)O)OC([CH2-])=O,1469
dihydroxyboryl,C=C(C)C(CB(O)O)OC(C)=O,C=C(C)C(CB(O)O)OC([CH2-])=O,1490
nitro,C=C(C)C(C[N+](=O)[O-])OC(C)=O,C=C(C)C(C[N+](=O)[O-])OC([CH2-])=O,1502
methoxycarbonyl,C=C(C)C(CC(=O)OC)OC(C)=O,C=C(C)C(CC(=O)OC)OC([CH2-])=O,1531
isopropyl,C=C(C)C(CC(C)C)OC(C)=O,C=C(C)C(CC(C)C)OC([CH2-])=O,1540
H,C=C(C)C(C)OC(C)=O,C=C(C)C(C)OC([CH2-])=O,1549

## Proton affinity

substituent,molecule,product,proton affinity (kJ/mol)
trifluoromethyl,CN(C)c1cc(C(F)(F)F)on1,CN(C)c1cc(C(F)(F)F)o[nH+]1,885
fluoro,CN(C)c1cc(F)on1,CN(C)c1cc(F)o[nH+]1,902
chloro,CN(C)c1cc(Cl)on1,CN(C)c1cc(Cl)o[nH+]1,908
methoxycarbonyl,COC(=O)c1cc(N(C)C)no1,COC(=O)c1cc(N(C)C)[nH+]o1,913
H,CN(C)c1ccon1,CN(C)c1cco[nH+]1,919
hydroxy,CN(C)c1cc(O)on1,CN(C)c1cc(O)o[nH+]1,932
aminomethyl,CN(C)c1cc(CN)on1,CN(C)c1cc(CN)o[nH+]1,945
methoxy,COc1cc(N(C)C)no1,COc1cc(N(C)C)[nH+]o1,948